Conformers, computed (isolated molecules, atoms numbered as in the SMILES, hydrogens last, from a machine-learned potential, ±0.004 eV)

CS(=O)(=O)[C@H]1CC[C@H](Cc2ccncc2)CC1

{"conformer": "1", "shape": "C1-S2-C5-C6 175°; C7-C8-C9-C10 175°; C8-C9-C10-C11 -71°; S2 on C5 equatorial; C9 on C8 equatorial", "energy_above_the_lowest_ev": 0.000}
{"conformer": "2", "shape": "C1-S2-C5-C6 173°; C7-C8-C9-C10 60°; C8-C9-C10-C11 -106°; S2 on C5 equatorial; C9 on C8 equatorial", "energy_above_the_lowest_ev": 0.007}
{"conformer": "3", "shape": "C1-S2-C5-C6 -63°; C7-C8-C9-C10 62°; C8-C9-C10-C11 -105°; S2 on C5 equatorial; C9 on C8 equatorial", "energy_above_the_lowest_ev": 0.013}
{"conformer": "4", "shape": "C1-S2-C5-C6 174°; C7-C8-C9-C10 -64°; C8-C9-C10-C11 89°; S2 on C5 equatorial; C9 on C8 equatorial", "energy_above_the_lowest_ev": 0.026}

C=C[C@@H](CC#N)N/C=C/[SiH3]

{"conformer": "1", "shape": "C1-C2-C3-C4 1°; C2-C3-C4-C5 67°; C2-C3-N7-C8 163°; C3-N7-C8-C9 -14°", "energy_above_the_lowest_ev": 0.000}
{"conformer": "2", "shape": "C1-C2-C3-C4 118°; C2-C3-C4-C5 66°; C2-C3-N7-C8 72°; C3-N7-C8-C9 14°", "energy_above_the_lowest_ev": 0.006}
{"conformer": "3", "shape": "C1-C2-C3-C4 112°; C2-C3-C4-C5 -71°; C2-C3-N7-C8 157°; C3-N7-C8-C9 10°", "energy_above_the_lowest_ev": 0.017}
{"conformer": "4", "shape": "C1-C2-C3-C4 -125°; C2-C3-C4-C5 69°; C2-C3-N7-C8 77°; C3-N7-C8-C9 -156°", "energy_above_the_lowest_ev": 0.032}
{"conformer": "5", "shape": "C1-C2-C3-C4 120°; C2-C3-C4-C5 65°; C2-C3-N7-C8 70°; C3-N7-C8-C9 -152°", "energy_above_the_lowest_ev": 0.040}

O=C(/C=C/CCO)OCc1ccco1

{"conformer": "1", "shape": "O1-C2-C3-C4 -173°; C3-C4-C5-C6 110°; C4-C5-C6-O7 -66°; C5-C6-O7-H21 56°; O1-C2-O8-C9 3°", "energy_above_the_lowest_ev": 0.000}
{"conformer": "2", "shape": "O1-C2-C3-C4 2°; C3-C4-C5-C6 124°; C4-C5-C6-O7 64°; C5-C6-O7-H21 -174°; O1-C2-O8-C9 2°", "energy_above_the_lowest_ev": 0.016}
{"conformer": "3", "shape": "O1-C2-C3-C4 -1°; C3-C4-C5-C6 110°; C4-C5-C6-O7 61°; C5-C6-O7-H21 -75°; O1-C2-O8-C9 -2°", "energy_above_the_lowest_ev": 0.024}
{"conformer": "4", "shape": "O1-C2-C3-C4 -1°; C3-C4-C5-C6 0°; C4-C5-C6-O7 179°; C5-C6-O7-H21 179°; O1-C2-O8-C9 -2°", "energy_above_the_lowest_ev": 0.030}
{"conformer": "5", "shape": "O1-C2-C3-C4 176°; C3-C4-C5-C6 119°; C4-C5-C6-O7 63°; C5-C6-O7-H21 -174°; O1-C2-O8-C9 -3°", "energy_above_the_lowest_ev": 0.030}

O=C(/C=C\CCO)OCc1ccco1

{"conformer": "1", "shape": "O1-C2-C3-C4 17°; C3-C4-C5-C6 -95°; C4-C5-C6-O7 59°; C5-C6-O7-H21 34°; O1-C2-O8-C9 2°; hydrogen bond O7-H···O1 2.00 Å", "energy_above_the_lowest_ev": 0.000}
{"conformer": "2", "shape": "O1-C2-C3-C4 11°; C3-C4-C5-C6 -86°; C4-C5-C6-O7 -179°; C5-C6-O7-H21 -68°; O1-C2-O8-C9 -3°", "energy_above_the_lowest_ev": 0.028}
{"conformer": "3", "shape": "O1-C2-C3-C4 -7°; C3-C4-C5-C6 84°; C4-C5-C6-O7 59°; C5-C6-O7-H21 -75°; O1-C2-O8-C9 2°", "energy_above_the_lowest_ev": 0.046}
{"conformer": "4", "shape": "O1-C2-C3-C4 -8°; C3-C4-C5-C6 85°; C4-C5-C6-O7 179°; C5-C6-O7-H21 68°; O1-C2-O8-C9 -1°", "energy_above_the_lowest_ev": 0.053}